**Calculated vibrations (gas phase, harmonic)**

CCO[C@]12CC[C@@]1(/N=C/c1cccnc1)O2, C12H14N2O2

Harmonic vibrations (cm^-1): 32, 40, 62, 92, 112, 139, 194, 197, 242, 245, 287, 294, 334, 398, 405, 438, 491, 502, 544, 592, 619, 631, 651, 696, 720, 786, 794, 822, 824, 881, 904, 915, 938, 947, 979, 1001, 1014, 1043, 1048, 1056, 1059, 1073, 1121, 1125, 1152, 1191, 1208, 1214, 1220, 1233, 1245, 1262, 1280, 1326, 1335, 1358, 1380, 1403, 1420, 1450, 1465, 1467, 1496, 1507, 1512, 1520, 1534, 1616, 1640, 1674, 3044, 3065, 3082, 3083, 3091, 3118, 3122, 3141, 3145, 3158, 3160, 3177, 3200, 3213
Zero-point energy: 641.2 kJ/mol
Entropy at 298.15 K (vibrations below 60 cm^-1 counted as 60): 500.0 J/(mol K)
Rotational constants (GHz): 1.141, 0.278, 0.258

CCO[C@]12CC[C@@]1(/N=C\c1cccnc1)O2, C12H14N2O2

Harmonic vibrations (cm^-1): 17, 38, 65, 74, 103, 123, 174, 191, 230, 249, 262, 295, 351, 396, 403, 438, 473, 500, 561, 610, 624, 639, 679, 721, 737, 762, 784, 810, 826, 867, 904, 918, 936, 940, 956, 985, 1007, 1038, 1044, 1055, 1061, 1083, 1140, 1144, 1152, 1190, 1195, 1210, 1215, 1224, 1243, 1249, 1281, 1306, 1328, 1367, 1399, 1421, 1432, 1456, 1466, 1473, 1494, 1510, 1516, 1521, 1539, 1618, 1637, 1689, 3040, 3052, 3079, 3089, 3090, 3102, 3133, 3140, 3144, 3153, 3159, 3177, 3205, 3226
Zero-point energy: 640.8 kJ/mol
Entropy at 298.15 K (vibrations below 60 cm^-1 counted as 60): 503.8 J/(mol K)
Rotational constants (GHz): 0.840, 0.363, 0.307

CS(=O)(=O)[C@H](O)[C@H]1CCCC[C@H]1Oc1cncc(C(N)=O)c1, C14H20N2O5S

Harmonic vibrations (cm^-1): 23, 27, 34, 52, 60, 78, 94, 114, 158, 164, 177, 185, 208, 215, 237, 239, 253, 267, 308, 313, 334, 364, 374, 400, 415, 420, 447, 468, 472, 495, 508, 526, 555, 582, 596, 627, 662, 676, 714, 738, 761, 775, 781, 813, 846, 870, 902, 912, 928, 938, 955, 958, 974, 975, 985, 1013, 1031, 1036, 1057, 1082, 1099, 1104, 1136, 1139, 1153, 1176, 1185, 1192, 1216, 1239, 1261, 1272, 1300, 1304, 1308, 1342, 1346, 1351, 1354, 1361, 1370, 1380, 1387, 1392, 1396, 1414, 1415, 1428, 1458, 1463, 1466, 1482, 1494, 1496, 1501, 1513, 1619, 1627, 1642, 1748, 3024, 3030, 3036, 3041, 3045, 3063, 3066, 3084, 3086, 3090, 3096, 3099, 3171, 3175, 3179, 3180, 3229, 3606, 3742, 3773
Zero-point energy: 900.3 kJ/mol
Entropy at 298.15 K (vibrations below 60 cm^-1 counted as 60): 634.2 J/(mol K)
Rotational constants (GHz): 0.336, 0.203, 0.149